Interaction energies of COC=O and N#N, O···N (computed, isolated molecules, molecules kept rigid in the shapes that they have in contact, zero with the same shapes far apart, ±0.1 kcal/mol):

distance (Å): interaction energy (kcal/mol)
2.83: -0.5
3.03: -1.1
3.23: -1.2
3.43: -1.1
3.63: -1.0
3.93: -0.7
4.23: -0.5
4.73: -0.3
5.23: -0.2
6.23: -0.1
7.23: 0.0
9.23: 0.0